## Acidities, calculated (isolated molecules, 298.15 K, ±2 kJ/mol)

### CCCC(=O)c1cccc(C#N)c1

ion formed	atom	deprotonation enthalpy (kJ/mol)
CC[CH-]C(=O)c1cccc(C#N)c1	C	1466.4

### CCCC(=O)c1cccc(C(=O)O)c1

ion formed	atom	deprotonation enthalpy (kJ/mol)
CCCC(=O)c1cccc(C(=O)[O-])c1	O	1398.9
CC[CH-]C(=O)c1cccc(C(=O)O)c1	C	1485.9

### CCCC(=O)c1cccc(C(F)(F)F)c1

ion formed	atom	deprotonation enthalpy (kJ/mol)
CC[CH-]C(=O)c1cccc(C(F)(F)F)c1	C	1478.4

### CCCC(=O)c1cccc(C(N)=O)c1

ion formed	atom	deprotonation enthalpy (kJ/mol)
CCCC(=O)c1cccc(C([NH-])=O)c1	N	1457.1
CC[CH-]C(=O)c1cccc(C(N)=O)c1	C	1479.7